## Calculated enthalpies of isomers (isolated molecules, 298.15 K)

### C13H15NO2 (±0.3 kcal/mol)

isomer	enthalpy above the lowest of these (kcal/mol)
C=C(CO/C=C/c1ccncc1)CC(C)=O	1.2
C=C(CO/C=C\c1ccncc1)CC(C)=O	0.0

### C11H14O2 (±0.6 kcal/mol)

isomer	enthalpy above the lowest of these (kcal/mol)
CC(=O)OCCCc1ccccc1	8.3
Cc1ccc([C@H]2O[C@@H]2CCO)cc1	43.0
COCc1cccc(CC(C)=O)c1	30.3
CC[C@H](Cc1ccccc1)C(=O)O	0.5
COC/C=C(/C)Oc1ccccc1	50.6
CC(=O)/C=C/C=C/C=C/CC(C)=O	48.0
O=CC[C@H](CO)Cc1ccccc1	26.1
C[C@H](CCc1ccccc1)C(=O)O	0.0

### C7H7F3O3 (±0.2 kcal/mol)

isomer	enthalpy above the lowest of these (kcal/mol)
C=C[C@H](C=O)O/C=C\OC(F)(F)F	0.0
C=C[C@H](C=O)O/C=C/OC(F)(F)F	0.0

### C11H14N2O4S2 (±0.3 kcal/mol)

isomer	enthalpy above the lowest of these (kcal/mol)
O=C[C@H](O)COCCc1c(/C=N\O)ncc(S)c1S	0.0
O=C[C@H](O)COCCc1c(/C=N/O)ncc(S)c1S	0.6

### C7H9N5S (±0.6 kcal/mol)

isomer	enthalpy above the lowest of these (kcal/mol)
c1[nH]nnc1CCCc1cnns1	20.2
CNN(C)c1nnc(/C=C\C#N)s1	37.6
c1nsnc1CCCc1cnn[nH]1	0.0

### C7H10N2 (±0.4 kcal/mol)

isomer	enthalpy above the lowest of these (kcal/mol)
CC#C/N=C/C=C/CN	71.6
c1nc2c([nH]1)CCCC2	0.0
Cc1c[nH]c(C2CC2)n1	20.5

### C7H11BrOS (±0.2 kcal/mol)

isomer	enthalpy above the lowest of these (kcal/mol)
C=C[C@H](Br)OC/C=C\SC	0.6
C=C[C@H](Br)OC/C=C/SC	0.0

### C6H14O (±0.3 kcal/mol)

isomer	enthalpy above the lowest of these (kcal/mol)
CC(C)C[C@H](C)O	0.0
CCCC[C@H](C)O	1.4
COCCC(C)C	13.1
CC[C@H](C)CCO	5.1